Conformers of CC(=O)OC[C@@H](CN)CF, calculated (isolated molecules, atoms numbered as in the SMILES, hydrogens last, ±0.1 kcal/mol)

conformer: shape | relative energy (kcal/mol)
- 1: C1-C2-O4-C5 -179°; C2-O4-C5-C6 180°; O4-C5-C6-C7 175°; C5-C6-C7-N8 -170°; C6-C7-N8-H19 -166° | 0.00
- 2: C1-C2-O4-C5 -179°; C2-O4-C5-C6 82°; O4-C5-C6-C7 51°; C5-C6-C7-N8 52°; C6-C7-N8-H19 159° | 0.21
- 3: C1-C2-O4-C5 -179°; C2-O4-C5-C6 83°; O4-C5-C6-C7 63°; C5-C6-C7-N8 -178°; C6-C7-N8-H19 -81° | 0.21
- 4: C1-C2-O4-C5 179°; C2-O4-C5-C6 101°; O4-C5-C6-C7 -65°; C5-C6-C7-N8 -174°; C6-C7-N8-H19 70° | 0.26
- 5: C1-C2-O4-C5 179°; C2-O4-C5-C6 179°; O4-C5-C6-C7 66°; C5-C6-C7-N8 -170°; C6-C7-N8-H19 77° | 0.34